A relaxed molecule: calculated positions (Å); atoms in the order of the SMILES, hydrogens last

C1: at (-3.016, 1.698, 2.277)
C2: at (-2.078, 1.321, 1.165)
C3: at (-2.378, 0.271, 0.297)
C4: at (-1.497, -0.099, -0.710)
C5: at (-0.285, 0.572, -0.885)
C6: at (0.688, 0.131, -1.945)
C7: at (1.387, -1.181, -1.582)
C8: at (2.130, -1.115, -0.261)
Br9: at (3.623, 0.121, -0.350)
C10: at (2.643, -2.474, 0.174)
F11: at (3.456, -3.026, -0.725)
F12: at (1.603, -3.306, 0.338)
F13: at (3.291, -2.422, 1.336)
C14: at (0.013, 1.624, -0.024)
C15: at (-0.871, 1.993, 0.985)
H16: at (-4.044, 1.443, 2.026)
H17: at (-2.969, 2.764, 2.487)
H18: at (-2.759, 1.168, 3.194)
H19: at (-3.316, -0.258, 0.408)
H20: at (-1.757, -0.914, -1.375)
H21: at (0.166, -0.018, -2.892)
H22: at (1.434, 0.909, -2.108)
H23: at (2.081, -1.470, -2.372)
H24: at (0.639, -1.972, -1.493)
H25: at (1.488, -0.742, 0.535)
H26: at (0.946, 2.160, -0.143)
H27: at (-0.619, 2.819, 1.640)

Bonds of each atom but hydrogen, with their lengths:
C1: C2 1.503, H16 1.088, H17 1.088, H18 1.090
C2: C1 1.503, C3 1.395, C15 1.393
C3: C2 1.395, C4 1.388, H19 1.083
C4: C3 1.388, C5 1.396, H20 1.084
C5: C4 1.396, C6 1.505, C14 1.392
C6: C5 1.505, C7 1.530, H21 1.092, H22 1.090
C7: C6 1.530, C8 1.517, H23 1.091, H24 1.092
C8: C7 1.517, Br9 1.940, C10 1.516, H25 1.089
Br9: C8 1.940
C10: C8 1.516, F11 1.332, F12 1.342, F13 1.331
F11: C10 1.332
F12: C10 1.342
F13: C10 1.331
C14: C5 1.392, C15 1.391, H26 1.083
C15: C2 1.393, C14 1.391, H27 1.084

Aromatic bonds: C2:C3, C2:C15, C3:C4, C4:C5, C5:C14, C14:C15

C8 [C@H]: H25, Br9, C10 anticlockwise seen from C7

SMILES: Cc1ccc(CC[C@H](Br)C(F)(F)F)cc1